Calculated bond lengths and angles (isolated molecules, atoms numbered as in the SMILES, hydrogens last)

O=C(O)[C@@H](Cl)NC1CC1:

| bond | length (Å) |
| --- | --- |
| O1=C2 | 1.200 |
| C2-O3 | 1.338 |
| C2-C4 | 1.512 |
| C4-Cl5 | 1.863 |
| C4-N6 | 1.394 |
| N6-C7 | 1.432 |
| C7-C8 | 1.499 |
| C8-C9 | 1.506 |
| C9-C7 | 1.495 |

| angle | value (degrees) |
| --- | --- |
| O1-C2-O3 | 124.4 |
| O1-C2-C4 | 123.8 |
| O3-C2-C4 | 111.8 |
| C2-C4-Cl5 | 103.6 |
| C2-C4-N6 | 110.3 |
| Cl5-C4-N6 | 114.8 |
| C4-N6-C7 | 116.1 |
| N6-C7-C8 | 116.8 |
| N6-C7-C9 | 117.1 |
| C8-C7-C9 | 60.4 |
| C7-C8-C9 | 59.7 |
| C8-C9-C7 | 60.0 |

O=C(O)[C@@H](Cl)NF:

| bond | length (Å) |
| --- | --- |
| O1=C2 | 1.199 |
| C2-O3 | 1.335 |
| C2-C4 | 1.517 |
| C4-Cl5 | 1.802 |
| C4-N6 | 1.425 |
| N6-F7 | 1.409 |

| angle | value (degrees) |
| --- | --- |
| O1-C2-O3 | 125.2 |
| O1-C2-C4 | 123.3 |
| O3-C2-C4 | 111.5 |
| C2-C4-Cl5 | 106.3 |
| C2-C4-N6 | 106.5 |
| Cl5-C4-N6 | 114.9 |
| C4-N6-F7 | 106.8 |

O=C(O)[C@@H](F)NCF:

| bond | length (Å) |
| --- | --- |
| O1=C2 | 1.200 |
| C2-O3 | 1.337 |
| C2-C4 | 1.522 |
| C4-F5 | 1.401 |
| C4-N6 | 1.398 |
| N6-C7 | 1.409 |
| C7-F8 | 1.393 |

| angle | value (degrees) |
| --- | --- |
| O1-C2-O3 | 124.6 |
| O1-C2-C4 | 124.0 |
| O3-C2-C4 | 111.4 |
| C2-C4-F5 | 104.5 |
| C2-C4-N6 | 109.3 |
| F5-C4-N6 | 114.1 |
| C4-N6-C7 | 119.2 |
| N6-C7-F8 | 113.3 |

O=C(O)[C@@H](F)Nc1ccc(Cl)cc1:

| bond | length (Å) |
| --- | --- |
| O1=C2 | 1.200 |
| C2-O3 | 1.335 |
| C2-C4 | 1.522 |
| C4-F5 | 1.412 |
| C4-N6 | 1.387 |
| N6-C7 | 1.397 |
| C7:C8 | 1.397 |
| C8:C9 | 1.385 |
| C9:C10 | 1.389 |
| C10-Cl11 | 1.732 |
| C10:C12 | 1.385 |
| C12:C13 | 1.391 |
| C13:C7 | 1.395 |

| angle | value (degrees) |
| --- | --- |
| O1-C2-O3 | 124.7 |
| O1-C2-C4 | 124.1 |
| O3-C2-C4 | 111.2 |
| C2-C4-F5 | 104.8 |
| C2-C4-N6 | 109.1 |
| F5-C4-N6 | 113.6 |
| C4-N6-C7 | 122.7 |
| N6-C7-C8 | 118.8 |
| N6-C7-C13 | 122.0 |
| C8-C7-C13 | 119.2 |
| C7-C8-C9 | 120.7 |
| C8-C9-C10 | 119.5 |
| C9-C10-Cl11 | 119.7 |
| C9-C10-C12 | 120.5 |

O=C(O)[C@@H](F)Nc1ccncc1:

| bond | length (Å) |
| --- | --- |
| O1=C2 | 1.200 |
| C2-O3 | 1.334 |
| C2-C4 | 1.523 |
| C4-F5 | 1.406 |
| C4-N6 | 1.390 |
| N6-C7 | 1.384 |
| C7:C8 | 1.394 |
| C8:C9 | 1.389 |
| C9:N10 | 1.334 |
| N10:C11 | 1.337 |
| C11:C12 | 1.384 |
| C12:C7 | 1.396 |

| angle | value (degrees) |
| --- | --- |
| O1-C2-O3 | 124.8 |
| O1-C2-C4 | 124.0 |
| O3-C2-C4 | 111.1 |
| C2-C4-F5 | 105.2 |
| C2-C4-N6 | 109.0 |
| F5-C4-N6 | 113.2 |
| C4-N6-C7 | 123.3 |
| N6-C7-C8 | 122.7 |
| N6-C7-C12 | 119.7 |
| C8-C7-C12 | 117.6 |
| C7-C8-C9 | 118.5 |
| C8-C9-N10 | 124.7 |
| C9-N10-C11 | 115.9 |
| N10-C11-C12 | 124.4 |

O=C(O)[C@@H](NB(O)O)C1CCC1:

| bond | length (Å) |
| --- | --- |
| O1=C2 | 1.205 |
| C2-O3 | 1.345 |
| C2-C4 | 1.511 |
| C4-N5 | 1.443 |
| N5-B6 | 1.411 |
| B6-O7 | 1.373 |
| B6-O8 | 1.376 |
| C4-C9 | 1.527 |
| C9-C10 | 1.544 |
| C10-C11 | 1.545 |
| C11-C12 | 1.544 |
| C12-C9 | 1.545 |

| angle | value (degrees) |
| --- | --- |
| O1-C2-O3 | 122.9 |
| O1-C2-C4 | 124.7 |
| O3-C2-C4 | 112.3 |
| C2-C4-N5 | 109.2 |
| C2-C4-C9 | 108.5 |
| N5-C4-C9 | 112.4 |
| C4-N5-B6 | 124.4 |
| N5-B6-O7 | 118.5 |
| N5-B6-O8 | 123.7 |
| O7-B6-O8 | 117.8 |
| C4-C9-C10 | 117.4 |
| C4-C9-C12 | 119.7 |
| C10-C9-C12 | 88.3 |
| C9-C10-C11 | 88.0 |